## Conformers (computed, isolated molecules, atoms numbered as in the SMILES, hydrogens last, from a machine-learned potential, ±0.004 eV)

### CN(CN(O)C(=O)O)c1ncns1

conformer	shape	energy above the lowest (eV)
1	C1-N2-C3-N4 109°; N2-C3-N4-O5 94°; C3-N4-O5-H19 -52°; C3-N4-C6-O7 -21°; N4-C6-O8-H20 -4°; hydrogen bond O5-H···N10 1.78 Å; hydrogen bond O8-H···O5 1.96 Å	0.000
2	C1-N2-C3-N4 81°; N2-C3-N4-O5 -98°; C3-N4-O5-H19 -138°; C3-N4-C6-O7 137°; N4-C6-O8-H20 -14°; hydrogen bond O5-H···O7 1.90 Å; hydrogen bond O8-H···N10 1.78 Å	0.069
3	C1-N2-C3-N4 109°; N2-C3-N4-O5 100°; C3-N4-O5-H19 -61°; C3-N4-C6-O7 -15°; N4-C6-O8-H20 178°; hydrogen bond O5-H···N10 1.88 Å	0.084
4	C1-N2-C3-N4 117°; N2-C3-N4-O5 99°; C3-N4-O5-H19 -59°; C3-N4-C6-O7 -15°; N4-C6-O8-H20 178°; hydrogen bond O5-H···N10 1.87 Å	0.087
5	C1-N2-C3-N4 -81°; N2-C3-N4-O5 74°; C3-N4-O5-H19 155°; C3-N4-C6-O7 -152°; N4-C6-O8-H20 175°; hydrogen bond O5-H···O7 1.96 Å	0.256

### CN(CN)C(F)(F)NC(=O)c1nnsn1

conformer	shape	energy above the lowest (eV)
1	C1-N2-C3-N4 58°; N2-C3-N4-H21 85°; C1-N2-C5-F6 60°; N2-C5-N8-C9 89°; C5-N8-C9-O10 -10°; hydrogen bond N4-H···O10 2.22 Å	0.000
2	C1-N2-C3-N4 -148°; N2-C3-N4-H21 69°; C1-N2-C5-F6 56°; N2-C5-N8-C9 -180°; C5-N8-C9-O10 0°; hydrogen bond N8-H···N4 1.97 Å	0.007
3	C1-N2-C3-N4 82°; N2-C3-N4-H21 -67°; C1-N2-C5-F6 -50°; N2-C5-N8-C9 47°; C5-N8-C9-O10 -15°	0.028
4	C1-N2-C3-N4 77°; N2-C3-N4-H21 -68°; C1-N2-C5-F6 74°; N2-C5-N8-C9 -177°; C5-N8-C9-O10 10°	0.061
5	C1-N2-C3-N4 80°; N2-C3-N4-H21 -67°; C1-N2-C5-F6 72°; N2-C5-N8-C9 -60°; C5-N8-C9-O10 12°	0.073

### CN(CN)[C@@]1(C/C=N/O)CCO[C@]1(C)OC(F)(F)F

conformer	shape	energy above the lowest (eV)
1	C1-N2-C3-N4 70°; N2-C3-N4-H25 -84°; C1-N2-C5-C6 -167°; N2-C5-C6-C7 -63°; C5-C6-C7-N8 117°	0.000
2	C1-N2-C3-N4 75°; N2-C3-N4-H25 -75°; C1-N2-C5-C6 -172°; N2-C5-C6-C7 50°; C5-C6-C7-N8 106°	0.023
3	C1-N2-C3-N4 -57°; N2-C3-N4-H25 79°; C1-N2-C5-C6 -46°; N2-C5-C6-C7 -57°; C5-C6-C7-N8 119°	0.044
4	C1-N2-C3-N4 73°; N2-C3-N4-H25 70°; C1-N2-C5-C6 52°; N2-C5-C6-C7 63°; C5-C6-C7-N8 -116°	0.086
5	C1-N2-C3-N4 -91°; N2-C3-N4-H25 55°; C1-N2-C5-C6 -70°; N2-C5-C6-C7 176°; C5-C6-C7-N8 -104°	0.114

### CN(CN)[C@@]1(C/C=N\O)CCO[C@@]1(C)OC(F)(F)F

conformer	shape	energy above the lowest (eV)
1	C1-N2-C3-N4 68°; N2-C3-N4-H25 -171°; C1-N2-C5-C6 -150°; N2-C5-C6-C7 61°; C5-C6-C7-N8 164°	0.000
2	C1-N2-C3-N4 67°; N2-C3-N4-H25 -170°; C1-N2-C5-C6 -149°; N2-C5-C6-C7 62°; C5-C6-C7-N8 112°	0.025
3	C1-N2-C3-N4 58°; N2-C3-N4-H25 70°; C1-N2-C5-C6 77°; N2-C5-C6-C7 61°; C5-C6-C7-N8 107°	0.031
4	C1-N2-C3-N4 155°; N2-C3-N4-H25 -71°; C1-N2-C5-C6 -140°; N2-C5-C6-C7 59°; C5-C6-C7-N8 108°	0.050
5	C1-N2-C3-N4 -64°; N2-C3-N4-H25 -87°; C1-N2-C5-C6 36°; N2-C5-C6-C7 65°; C5-C6-C7-N8 103°	0.087